Calculated positions (Å), relaxed molecules. Atoms in the order of the SMILES, hydrogens last

{"atoms": ["C", "O", "C", "C", "C", "C", "C", "C", "C", "N", "N", "O", "O", "C", "C", "H", "H", "H", "H", "H", "H", "H", "H", "H", "H"],
 "positions": [[-1.498, 4.205, 0.06], [-0.326, 3.771, -0.609], [0.054, 2.487, -0.416], [-0.621, 1.578, 0.395], [-0.138, 0.278, 0.518], [1.007, -0.14, -0.159], [1.541, -1.497, -0.048], [0.842, -2.646, 0.053], [-0.599, -2.724, -0.098], [-1.365, -3.713, 0.193], [-0.656, -4.803, 0.8], [-0.295, -5.687, 0.054], [-0.548, -4.766, 2.007], [1.692, 0.804, -0.939], [1.219, 2.093, -1.079], [-1.635, 5.243, -0.221], [-2.367, 3.625, -0.255], [-1.382, 4.132, 1.142], [-1.502, 1.867, 0.946], [-0.644, -0.403, 1.189], [2.622, -1.577, -0.046], [1.379, -3.574, 0.194], [-1.118, -1.883, -0.542], [2.6, 0.511, -1.45], [1.738, 2.819, -1.689]]}

Bonds of each atom but hydrogen, with their lengths:
C1: O2 1.418, H16 1.084, H17 1.091, H18 1.091
O2: C1 1.418, C3 1.353
C3: O2 1.353, C4 1.393, C15 1.397
C4: C3 1.393, C5 1.392, H19 1.079
C5: C4 1.392, C6 1.394, H20 1.082
C6: C5 1.394, C7 1.463, C14 1.403
C7: C6 1.463, C8 1.349, H21 1.084
C8: C7 1.349, C9 1.451, H22 1.081
C9: C8 1.451, N10 1.284, H23 1.083
N10: C9 1.284, N11 1.435
N11: N10 1.435, O12 1.212, O13 1.212
O12: N11 1.212
O13: N11 1.212
C14: C6 1.403, C15 1.380, H24 1.082
C15: C3 1.397, C14 1.380, H25 1.081

Double bonds: C7=C8, C9=N10, N11=O12
Aromatic bonds: C3:C4, C3:C15, C4:C5, C5:C6, C6:C14, C14:C15

SMILES: COc1ccc(/C=C\C=N/[N+](=O)[O-])cc1

{"atoms": ["C", "C", "C", "N", "C", "N", "O", "H", "H", "H", "H", "H", "H", "H", "H", "H", "H"],
 "positions": [[0.09, 0.385, -1.924], [0.998, -0.378, -0.971], [1.049, 0.251, 0.416], [-0.251, 0.306, 1.052], [-0.979, -0.885, 1.435], [-0.828, 1.494, 1.138], [-1.971, 1.469, 1.584], [-0.936, 0.405, -1.559], [0.419, 1.418, -2.032], [0.087, -0.075, -2.91], [0.668, -1.416, -0.888], [2.017, -0.408, -1.36], [1.731, -0.303, 1.064], [1.393, 1.282, 0.355], [-0.296, -1.728, 1.383], [-1.362, -0.768, 2.445], [-1.828, -1.05, 0.772]]}

Bonds of each atom but hydrogen, with their lengths:
C1: C2 1.521, H8 1.089, H9 1.089, H10 1.088
C2: C1 1.521, C3 1.524, H11 1.092, H12 1.091
C3: C2 1.524, N4 1.448, H13 1.092, H14 1.089
N4: C3 1.448, C5 1.447, N6 1.324
C5: N4 1.447, H15 1.086, H16 1.086, H17 1.090
N6: N4 1.324, O7 1.227
O7: N6 1.227

Double bond: N6=O7

SMILES: CCCN(C)N=O

{"atoms": ["C", "O", "C", "C", "C", "O", "C", "P", "C", "C", "O", "C", "H", "H", "H", "H", "H", "H", "H", "H", "H", "H", "H", "H", "H", "H", "H", "H", "H", "H", "H"],
 "positions": [[1.173, -1.908, -1.905], [0.11, -2.063, -0.982], [-0.304, -0.891, -0.299], [-1.522, -1.371, 0.49], [-2.153, -0.389, 1.463], [-2.682, 0.77, 0.849], [0.804, -0.33, 0.595], [0.592, 1.462, 1.017], [1.819, 1.557, 2.379], [1.575, 2.237, -0.32], [-0.587, 0.142, -1.218], [-1.656, -0.104, -2.121], [1.178, -2.809, -2.511], [1.023, -1.039, -2.546], [2.138, -1.819, -1.404], [-1.193, -2.25, 1.049], [-2.273, -1.717, -0.219], [-1.442, -0.113, 2.248], [-2.99, -0.886, 1.953], [-1.939, 1.372, 0.717], [1.772, -0.45, 0.107], [0.833, -0.906, 1.522], [1.974, 2.601, 2.649], [1.437, 1.037, 3.257], [2.778, 1.12, 2.095], [2.575, 1.802, -0.382], [1.665, 3.305, -0.129], [1.059, 2.092, -1.267], [-2.617, 0.056, -1.633], [-1.604, -1.117, -2.524], [-1.54, 0.611, -2.932]]}

Bonds of each atom but hydrogen, with their lengths:
C1: O2 1.416, H13 1.086, H14 1.090, H15 1.091
O2: C1 1.416, C3 1.418
C3: O2 1.418, C4 1.529, C7 1.530, O11 1.411
C4: C3 1.529, C5 1.520, H16 1.092, H17 1.089
C5: C4 1.520, O6 1.414, H18 1.094, H19 1.090
O6: C5 1.414, H20 0.965
C7: C3 1.530, P8 1.853, H21 1.091, H22 1.092
P8: C7 1.853, C9 1.836, C10 1.832
C9: P8 1.836, H23 1.089, H24 1.090, H25 1.091
C10: P8 1.832, H26 1.092, H27 1.089, H28 1.088
O11: C3 1.411, C12 1.421
C12: O11 1.421, H29 1.090, H30 1.091, H31 1.087

SMILES: COC(CCO)(CP(C)C)OC

{"atoms": ["C", "C", "C", "C", "C", "O", "O", "C", "H", "H", "H", "H", "H", "H", "H", "H", "H", "H"],
 "positions": [[-1.126, 3.267, -0.624], [-0.707, 2.424, 0.13], [-0.234, 1.373, 1.03], [-1.044, 0.083, 0.897], [-0.933, -0.535, -0.484], [0.405, -0.769, -0.882], [0.908, -1.779, 0.05], [2.094, -2.234, -0.563], [-1.484, 4.016, -1.284], [-0.284, 1.734, 2.057], [0.813, 1.161, 0.812], [-2.098, 0.283, 1.096], [-0.694, -0.632, 1.64], [-1.298, 0.156, -1.246], [-1.5, -1.466, -0.54], [1.879, -2.718, -1.515], [2.513, -2.953, 0.137], [2.792, -1.411, -0.712]]}

Bonds of each atom but hydrogen, with their lengths:
C1: C2 1.206, H9 1.061
C2: C1 1.206, C3 1.462
C3: C2 1.462, C4 1.529, H10 1.090, H11 1.090
C4: C3 1.529, C5 1.517, H12 1.091, H13 1.089
C5: C4 1.517, O6 1.415, H14 1.091, H15 1.092
O6: C5 1.415, O7 1.463
O7: O6 1.463, C8 1.410
C8: O7 1.410, H16 1.089, H17 1.087, H18 1.089

Triple bond: C1#C2

SMILES: C#CCCCOOC

{"atoms": ["N", "C", "O", "C", "C", "C", "C", "O", "H", "H", "H", "H", "H", "H", "H"],
 "positions": [[-0.547, -0.406, 2.282], [0.501, -0.05, 1.497], [1.666, -0.177, 1.813], [0.089, 0.567, 0.177], [1.008, 0.363, -1.049], [-0.203, -0.122, -1.895], [-1.02, -0.138, -0.61], [-2.075, -0.609, -0.284], [-0.338, -0.91, 3.125], [-1.458, -0.51, 1.864], [-0.176, 1.612, 0.35], [1.742, -0.415, -0.862], [1.511, 1.253, -1.41], [-0.119, -1.08, -2.403], [-0.579, 0.623, -2.595]]}

Bonds of each atom but hydrogen, with their lengths:
N1: C2 1.357, H9 1.004, H10 1.008
C2: N1 1.357, O3 1.214, C4 1.514
O3: C2 1.214
C4: C2 1.514, C5 1.546, C7 1.532, H11 1.092
C5: C4 1.546, C6 1.555, H12 1.086, H13 1.084
C6: C5 1.555, C7 1.523, H14 1.088, H15 1.089
C7: C4 1.532, C6 1.523, O8 1.200
O8: C7 1.200

Double bonds: C2=O3, C7=O8

SMILES: NC(=O)[C@H]1CCC1=O

{"atoms": ["C", "S", "O", "C", "C", "C", "C", "N", "O", "O", "H", "H", "H", "H", "H", "H", "H"],
 "positions": [[-2.812, 1.477, -0.901], [-1.101, 1.867, -1.305], [-0.721, 1.021, -2.453], [-0.404, 1.136, 0.152], [0.46, 0.12, 0.033], [1.095, -0.439, 1.21], [1.947, -1.465, 1.326], [2.437, -2.285, 0.234], [2.059, -2.066, -0.907], [3.222, -3.17, 0.557], [-3.088, 1.966, 0.031], [-3.416, 1.861, -1.719], [-2.91, 0.396, -0.826], [-0.657, 1.608, 1.096], [0.672, -0.278, -0.948], [0.854, 0.04, 2.152], [2.361, -1.789, 2.266]]}

Bonds of each atom but hydrogen, with their lengths:
C1: S2 1.801, H11 1.088, H12 1.087, H13 1.088
S2: C1 1.801, O3 1.476, C4 1.773
O3: S2 1.476
C4: S2 1.773, C5 1.339, H14 1.085
C5: C4 1.339, C6 1.449, H15 1.080
C6: C5 1.449, C7 1.339, H16 1.084
C7: C6 1.339, N8 1.451, H17 1.077
N8: C7 1.451, O9 1.222, O10 1.226
O9: N8 1.222
O10: N8 1.226

Double bonds: S2=O3, C4=C5, C6=C7, N8=O9

SMILES: C[S@](=O)/C=C/C=C\[N+](=O)[O-]